# Computed tautomers (gas phase, 298.15 K, from a machine-learned potential, ±0.02 eV)

{"tautomer_a": "O=C1CC(c2ccccc2)C(=O)N1", "tautomer_b": "O=C1N=C(O)CC1c1ccccc1", "delta_h_a_to_b_ev": 0.684, "delta_g_a_to_b_ev": 0.689, "b_at_equilibrium": "<1"}
{"tautomer_a": "O=C1CC(c2ccccc2)C(=O)N1", "tautomer_b": "O=C1CC(c2ccccc2)C(O)=N1", "delta_h_a_to_b_ev": 0.672, "delta_g_a_to_b_ev": 0.678, "b_at_equilibrium": "<1"}
{"tautomer_a": "O=C1CC(c2ccccc2)C(=O)N1", "tautomer_b": "Oc1cc(-c2ccccc2)c(O)[nH]1", "delta_h_a_to_b_ev": 1.380, "delta_g_a_to_b_ev": 1.344, "b_at_equilibrium": "<1"}
{"tautomer_a": "O=C1CC(c2ccccc2)C(=O)N1", "tautomer_b": "OC1=NC(O)=C(c2ccccc2)C1", "delta_h_a_to_b_ev": 1.139, "delta_g_a_to_b_ev": 1.148, "b_at_equilibrium": "<1"}
{"tautomer_a": "COP(=O)(CC(=O)CSC)OC", "tautomer_b": "COP(=O)(CC(O)=CSC)OC", "delta_h_a_to_b_ev": 0.420, "delta_g_a_to_b_ev": 0.420, "b_at_equilibrium": "<1"}
{"tautomer_a": "COP(=O)(CC(=O)CSC)OC", "tautomer_b": "COP(=O)(C=C(O)CSC)OC", "delta_h_a_to_b_ev": 0.094, "delta_g_a_to_b_ev": 0.126, "b_at_equilibrium": "<1"}